Reaction energies, calculated (gas phase, 298.15 K, machine-learned potential, ±0.04 eV):

reaction	type	reaction enthalpy (eV)
CCc1ccc2cccc(C(C)C)c2c1 + O[N+](=O)[O-] (nitric acid) -> CCc1ccc2c([N+](=O)[O-])ccc(C(C)C)c2c1 + O (water)	nitration of the aromatic ring with nitric acid	-1.192
CCc1ccc2cccc(C(C)C)c2c1 + ClCl (chlorine) -> CCc1ccc2cc(Cl)cc(C(C)C)c2c1 + Cl (hydrogen chloride)	chlorination of the aromatic ring	-1.301
CCc1ccc2cccc(C(C)C)c2c1 + ClCl (chlorine) -> CCc1ccc2cccc(C(C)C)c2c1Cl + Cl (hydrogen chloride)	chlorination of the aromatic ring	-0.913
CCc1ccc2cccc(C(C)C)c2c1 + O[N+](=O)[O-] (nitric acid) -> CCc1ccc2cc([N+](=O)[O-])cc(C(C)C)c2c1 + O (water)	nitration of the aromatic ring with nitric acid	-1.381
CCc1ccc2cccc(C(C)C)c2c1 + ClCl (chlorine) -> CCc1ccc2cccc(C(C)CCl)c2c1 + Cl (hydrogen chloride)	chlorination of a saturated carbon	-1.272
CCc1ccc2cccc(C(C)C)c2c1 + C (methane) -> CC (ethane) + Cc1ccc2cccc(C(C)C)c2c1	exchange of groups with methane	0.112
CCc1ccc2cccc(C(C)C)c2c1 + ClCl (chlorine) -> CC(C)c1cccc2ccc(C(C)Cl)cc12 + Cl (hydrogen chloride)	chlorination of a saturated carbon	-1.323
CCc1ccc2cccc(C(F)(F)F)c2c1 + ClCl (chlorine) -> CC(Cl)c1ccc2cccc(C(F)(F)F)c2c1 + Cl (hydrogen chloride)	chlorination of a saturated carbon	-1.303
CCc1ccc2cccc(C(F)(F)F)c2c1 + C (methane) -> CC (ethane) + Cc1ccc2cccc(C(F)(F)F)c2c1	exchange of groups with methane	0.111
CCc1ccc2cccc(C(F)(F)F)c2c1 + ClCl (chlorine) -> CCc1cc2c(C(F)(F)F)cccc2cc1Cl + Cl (hydrogen chloride)	chlorination of the aromatic ring	-1.276
CCc1ccc2cccc(C(F)(F)F)c2c1 + ClCl (chlorine) -> CCc1ccc2c(Cl)ccc(C(F)(F)F)c2c1 + Cl (hydrogen chloride)	chlorination of the aromatic ring	-1.250
CCc1ccc2cccc(C(F)(F)F)c2c1 + O[N+](=O)[O-] (nitric acid) -> CCc1cc2c(C(F)(F)F)cccc2cc1[N+](=O)[O-] + O (water)	nitration of the aromatic ring with nitric acid	-1.170
CCc1ccc2cccc(C(F)(F)F)c2c1 + O[N+](=O)[O-] (nitric acid) -> CCc1cc([N+](=O)[O-])c2cccc(C(F)(F)F)c2c1 + O (water)	nitration of the aromatic ring with nitric acid	-1.131
CCc1ccc2cccc(C(F)(F)F)c2c1 + ClCl (chlorine) -> FC(F)(F)c1cccc2ccc(CCCl)cc12 + Cl (hydrogen chloride)	chlorination of a saturated carbon	-1.234
CCc1ccc2cccc(C(N)=O)c2c1 + O[N+](=O)[O-] (nitric acid) -> CCc1cc2c(C(N)=O)cccc2cc1[N+](=O)[O-] + O (water)	nitration of the aromatic ring with nitric acid	-1.201
CCc1ccc2cccc(C(N)=O)c2c1 + ClCl (chlorine) -> NC(=O)c1cccc2ccc(CCCl)cc12 + Cl (hydrogen chloride)	chlorination of a saturated carbon	-1.248
CCc1ccc2cccc(C(N)=O)c2c1 + ClCl (chlorine) -> CCc1ccc2cc(Cl)cc(C(N)=O)c2c1 + Cl (hydrogen chloride)	chlorination of the aromatic ring	-1.266
CCc1ccc2cccc(C(N)=O)c2c1 + C (methane) -> CC (ethane) + Cc1ccc2cccc(C(N)=O)c2c1	exchange of groups with methane	0.112
CCc1ccc2cccc(C(N)=O)c2c1 + ClCl (chlorine) -> CCc1cc(Cl)c2cccc(C(N)=O)c2c1 + Cl (hydrogen chloride)	chlorination of the aromatic ring	-1.267
CCc1ccc2cccc(C(N)=O)c2c1 + O (water) -> CCc1ccc2cccc(C(=O)O)c2c1 + N (ammonia)	hydrolysis of the C(=O)-N bond	0.032
CCc1ccc2cccc(C(N)=O)c2c1 + O[N+](=O)[O-] (nitric acid) -> CCc1ccc2ccc([N+](=O)[O-])c(C(N)=O)c2c1 + O (water)	nitration of the aromatic ring with nitric acid	-1.151
CCc1ccc2cccc(C(N)=O)c2c1 + ClCl (chlorine) -> CC(Cl)c1ccc2cccc(C(N)=O)c2c1 + Cl (hydrogen chloride)	chlorination of a saturated carbon	-1.328
CCc1ccc2cccc(C3CC3)c2c1 + [H][H] (hydrogen) -> CCc1ccc2cccc(C(C)C)c2c1	opening of the three-membered ring with hydrogen	-1.553
CCc1ccc2cccc(C3CC3)c2c1 + C (methane) -> CC (ethane) + Cc1ccc2cccc(C3CC3)c2c1	exchange of groups with methane	0.111
CCc1ccc2cccc(C3CC3)c2c1 + O[N+](=O)[O-] (nitric acid) -> CCc1ccc2cccc(C3CC3)c2c1[N+](=O)[O-] + O (water)	nitration of the aromatic ring with nitric acid	-1.056
CCc1ccc2cccc(C3CC3)c2c1 + ClCl (chlorine) -> CCc1ccc2ccc(Cl)c(C3CC3)c2c1 + Cl (hydrogen chloride)	chlorination of the aromatic ring	-1.220
CCc1ccc2cccc(C3CC3)c2c1 + O[N+](=O)[O-] (nitric acid) -> CCc1cc([N+](=O)[O-])c2cccc(C3CC3)c2c1 + O (water)	nitration of the aromatic ring with nitric acid	-1.186
CCc1ccc2cccc(C3CC3)c2c1 + [H][H] (hydrogen) -> CCCc1cccc2ccc(CC)cc12	opening of the three-membered ring with hydrogen	-1.555
CCc1ccc2cccc(C3CC3)c2c1 + ClCl (chlorine) -> ClCCc1ccc2cccc(C3CC3)c2c1 + Cl (hydrogen chloride)	chlorination of a saturated carbon	-1.253
CCc1ccc2cccc(C3CC3)c2c1 + ClCl (chlorine) -> CCc1ccc2cc(Cl)cc(C3CC3)c2c1 + Cl (hydrogen chloride)	chlorination of the aromatic ring	-1.295
CCc1ccc2cccc(CC)c2c1 + ClCl (chlorine) -> CCc1ccc2cccc(CCCl)c2c1 + Cl (hydrogen chloride)	chlorination of a saturated carbon	-1.264
CCc1ccc2cccc(CC)c2c1 + ClCl (chlorine) -> CCc1cc(Cl)c2cccc(CC)c2c1 + Cl (hydrogen chloride)	chlorination of the aromatic ring	-1.275
CCc1ccc2cccc(CC)c2c1 + O[N+](=O)[O-] (nitric acid) -> CCc1ccc2c([N+](=O)[O-])ccc(CC)c2c1 + O (water)	nitration of the aromatic ring with nitric acid	-1.195
CCc1ccc2cccc(CC)c2c1 + O[N+](=O)[O-] (nitric acid) -> CCc1ccc2ccc([N+](=O)[O-])c(CC)c2c1 + O (water)	nitration of the aromatic ring with nitric acid	-1.234
CCc1ccc2cccc(CC)c2c1 + ClCl (chlorine) -> CCc1ccc2cccc(C(C)Cl)c2c1 + Cl (hydrogen chloride)	chlorination of a saturated carbon	-1.279
CCc1ccc2cccc(CC)c2c1 + C (methane) -> CC (ethane) + CCc1ccc2cccc(C)c2c1	exchange of groups with methane	0.092
CCc1ccc2cccc(CC)c2c1 + ClCl (chlorine) -> CCc1ccc2cc(Cl)cc(CC)c2c1 + Cl (hydrogen chloride)	chlorination of the aromatic ring	-1.294
CCc1ccc2cccc(Cl)c2c1 + O[N+](=O)[O-] (nitric acid) -> CCc1cc([N+](=O)[O-])c2cccc(Cl)c2c1 + O (water)	nitration of the aromatic ring with nitric acid	-1.146
CCc1ccc2cccc(Cl)c2c1 + O[N+](=O)[O-] (nitric acid) -> CCc1ccc2cccc(Cl)c2c1[N+](=O)[O-] + O (water)	nitration of the aromatic ring with nitric acid	-0.913
CCc1ccc2cccc(Cl)c2c1 + ClCl (chlorine) -> ClCCc1ccc2cccc(Cl)c2c1 + Cl (hydrogen chloride)	chlorination of a saturated carbon	-1.238
CCc1ccc2cccc(Cl)c2c1 + C (methane) -> CC (ethane) + Cc1ccc2cccc(Cl)c2c1	exchange of groups with methane	0.111
CCc1ccc2cccc(Cl)c2c1 + ClCl (chlorine) -> CCc1cc(Cl)c2cccc(Cl)c2c1 + Cl (hydrogen chloride)	chlorination of the aromatic ring	-1.259
CCc1ccc2cccc(Cl)c2c1 + ClCl (chlorine) -> CC(Cl)c1ccc2cccc(Cl)c2c1 + Cl (hydrogen chloride)	chlorination of a saturated carbon	-1.307
CCc1ccc2cccc(Cl)c2c1 + ClCl (chlorine) -> CCc1cc2c(Cl)cccc2cc1Cl + Cl (hydrogen chloride)	chlorination of the aromatic ring	-1.280
CCc1ccc2cccc(F)c2c1 + O[N+](=O)[O-] (nitric acid) -> CCc1ccc2c([N+](=O)[O-])ccc(F)c2c1 + O (water)	nitration of the aromatic ring with nitric acid	-1.163
CCc1ccc2cccc(F)c2c1 + ClCl (chlorine) -> CCc1cc(Cl)c2cccc(F)c2c1 + Cl (hydrogen chloride)	chlorination of the aromatic ring	-1.265
CCc1ccc2cccc(F)c2c1 + ClCl (chlorine) -> CC(Cl)c1ccc2cccc(F)c2c1 + Cl (hydrogen chloride)	chlorination of a saturated carbon	-1.310
CCc1ccc2cccc(F)c2c1 + ClCl (chlorine) -> Fc1cccc2ccc(CCCl)cc12 + Cl (hydrogen chloride)	chlorination of a saturated carbon	-1.239
CCc1ccc2cccc(F)c2c1 + O[N+](=O)[O-] (nitric acid) -> CCc1ccc2cccc(F)c2c1[N+](=O)[O-] + O (water)	nitration of the aromatic ring with nitric acid	-1.018
CCc1ccc2cccc(F)c2c1 + ClCl (chlorine) -> CCc1cc2c(F)cccc2cc1Cl + Cl (hydrogen chloride)	chlorination of the aromatic ring	-1.280
CCc1ccc2cccc(F)c2c1 + C (methane) -> CC (ethane) + Cc1ccc2cccc(F)c2c1	exchange of groups with methane	0.110
CCc1ccc2cccc(N(C)C)c2c1 + O[N+](=O)[O-] (nitric acid) -> CCc1cc2c(N(C)C)cccc2cc1[N+](=O)[O-] + O (water)	nitration of the aromatic ring with nitric acid	-1.228
CCc1ccc2cccc(N(C)C)c2c1 + C (methane) -> CC (ethane) + Cc1ccc2cccc(N(C)C)c2c1	exchange of groups with methane	0.111
CCc1ccc2cccc(N(C)C)c2c1 + O[N+](=O)[O-] (nitric acid) -> CCc1ccc2cccc(N(C)C)c2c1[N+](=O)[O-] + O (water)	nitration of the aromatic ring with nitric acid	-1.072
CCc1ccc2cccc(N(C)C)c2c1 + ClCl (chlorine) -> CCc1ccc2cc(Cl)cc(N(C)C)c2c1 + Cl (hydrogen chloride)	chlorination of the aromatic ring	-1.299
CCc1ccc2cccc(N(C)C)c2c1 + ClCl (chlorine) -> CCc1ccc2cccc(N(C)CCl)c2c1 + Cl (hydrogen chloride)	chlorination of a saturated carbon	-1.460
CCc1ccc2cccc(N(C)C)c2c1 + ClCl (chlorine) -> CC(Cl)c1ccc2cccc(N(C)C)c2c1 + Cl (hydrogen chloride)	chlorination of a saturated carbon	-1.332
CCc1ccc2cccc(N(C)C)c2c1 + ClCl (chlorine) -> CCc1cc2c(N(C)C)cccc2cc1Cl + Cl (hydrogen chloride)	chlorination of the aromatic ring	-1.302